Interaction energies, computed (isolated molecules, molecules kept rigid in the shapes that they have in contact, zero with the same shapes far apart, ±0.1 kcal/mol):

**CP(C)C[SiH3] and 2-pyridone (O=c1cccc[nH]1), P···H**

distance (Å): energy (kcal/mol)
2.06: -5.8
2.26: -9.4
2.46: -10.2
2.66: -9.7
2.86: -8.6
3.16: -6.8
3.46: -5.2
3.96: -3.2
4.46: -2.0
5.46: -0.8
6.46: -0.3
8.46: -0.1

**FC(F)[C@@H]1CS1 and aniline (Nc1ccccc1), S···C**

3.35: -3.1
3.55: -5.6
3.75: -6.2
3.95: -5.9
4.15: -5.2
4.45: -4.1
4.75: -3.1
5.25: -2.0
5.75: -1.3
6.75: -0.6
7.75: -0.3
9.75: -0.1

**Br[C@@H]1C=COC1 and thiophene (c1ccsc1), Br···C**

3.33: -2.6
3.53: -4.3
3.73: -4.8
3.93: -4.5
4.13: -4.0
4.43: -3.2
4.73: -2.5
5.23: -1.6
5.73: -1.0
6.73: -0.4
7.73: -0.2
9.73: -0.1

**hydrogen sulfide (S) and uracil (O=c1cc[nH]c(=O)[nH]1), S···H**

2.11: -3.4
2.31: -5.8
2.51: -6.3
2.71: -6.0
2.91: -5.3
3.21: -4.2
3.51: -3.1
4.01: -1.9
4.51: -1.2
5.51: -0.5
6.51: -0.3
8.51: -0.1